Conformers, calculated (gas phase, atoms numbered as in the SMILES, hydrogens last, from a machine-learned potential, ±0.4 kJ/mol)

CC(=O)NCC(C)CNC(C)=O

conformer	shape	energy above the lowest (kJ/mol)
1	C1-C2-N4-C5 -178°; C2-N4-C5-C6 -97°; N4-C5-C6-C7 -62°; C5-C6-C8-N9 57°; C6-C8-N9-C10 83°; hydrogen bond N9-H···O3 2.05 Å	0.00
2	C1-C2-N4-C5 179°; C2-N4-C5-C6 97°; N4-C5-C6-C7 177°; C5-C6-C8-N9 -58°; C6-C8-N9-C10 -101°; hydrogen bond N9-H···O3 2.03 Å	0.29
3	C1-C2-N4-C5 -178°; C2-N4-C5-C6 -104°; N4-C5-C6-C7 -155°; C5-C6-C8-N9 -59°; C6-C8-N9-C10 -80°; hydrogen bond N9-H···O3 2.03 Å	8.86
4	C1-C2-N4-C5 177°; C2-N4-C5-C6 100°; N4-C5-C6-C7 45°; C5-C6-C8-N9 64°; C6-C8-N9-C10 99°; hydrogen bond N9-H···O3 1.99 Å	9.82
5	C1-C2-N4-C5 -179°; C2-N4-C5-C6 74°; N4-C5-C6-C7 95°; C5-C6-C8-N9 65°; C6-C8-N9-C10 -176°; hydrogen bond N9-H···O3 2.06 Å	12.74

CC[C@H](C[C@@H](C(=O)OC)c1nn[nH]c1OC)c1nnncc1O

conformer	shape	energy above the lowest (kJ/mol)
1	C1-C2-C3-C4 -178°; C2-C3-C4-C5 162°; C3-C4-C5-C6 -79°; C4-C5-C6-O7 -158°; C5-C6-O8-C9 178°; hydrogen bond O23-H···N11 2.08 Å	0.00
2	C1-C2-C3-C4 -172°; C2-C3-C4-C5 -172°; C3-C4-C5-C6 -178°; C4-C5-C6-O7 -11°; C5-C6-O8-C9 180°	9.77
3	C1-C2-C3-C4 -58°; C2-C3-C4-C5 -169°; C3-C4-C5-C6 -177°; C4-C5-C6-O7 -5°; C5-C6-O8-C9 -180°	11.43
4	C1-C2-C3-C4 178°; C2-C3-C4-C5 169°; C3-C4-C5-C6 172°; C4-C5-C6-O7 -149°; C5-C6-O8-C9 176°	13.47
5	C1-C2-C3-C4 46°; C2-C3-C4-C5 161°; C3-C4-C5-C6 -57°; C4-C5-C6-O7 76°; C5-C6-O8-C9 176°; hydrogen bond O23-H···O7 1.79 Å	18.03

CCC(=O)C(=O)B(O)O

conformer	shape	energy above the lowest (kJ/mol)
1	C1-C2-C3-O4 -99°; C2-C3-C5-O6 5°; C3-C5-B7-O8 0°; C5-B7-O8-H15 -1°; C5-B7-O9-H16 0°; hydrogen bond O8-H···O4 1.99 Å	0.00
2	C1-C2-C3-O4 -99°; C2-C3-C5-O6 3°; C3-C5-B7-O8 180°; C5-B7-O8-H15 179°; C5-B7-O9-H16 0°; hydrogen bond O9-H···O4 1.91 Å	5.66
3	C1-C2-C3-O4 0°; C2-C3-C5-O6 -1°; C3-C5-B7-O8 92°; C5-B7-O8-H15 179°; C5-B7-O9-H16 -179°	27.16
4	C1-C2-C3-O4 -99°; C2-C3-C5-O6 4°; C3-C5-B7-O8 -94°; C5-B7-O8-H15 -179°; C5-B7-O9-H16 179°	30.64

16
CCC(=O)C(=O)B(O)O conformer 1, 0.00 kJ/mol
C -1.3095 1.0719 1.6356
C -1.6438 -0.0073 0.6008
C -0.6273 0.0113 -0.4988
O -0.8051 0.5575 -1.5725
C 0.7307 -0.6605 -0.2468
O 0.9029 -1.2627 0.8005
B 1.9218 -0.5860 -1.3462
O 1.7860 0.0542 -2.5198
O 3.0777 -1.2020 -1.0244
H -0.3309 0.8970 2.0779
H -1.3149 2.0590 1.1765
H -2.0476 1.0633 2.4341
H -1.6332 -0.9862 1.0777
H -2.6190 0.1741 0.1547
H 0.8983 0.4267 -2.5933
H 3.0138 -1.6103 -0.1561

16
CCC(=O)C(=O)B(O)O conformer 2, 5.66 kJ/mol
C -2.3977 0.4232 0.0465
C -1.4880 -0.2223 -1.0037
C -0.0594 0.1443 -0.7413
O 0.5230 1.0294 -1.3443
C 0.6884 -0.6188 0.3700
O 0.0984 -1.5184 0.9370
B 2.2148 -0.2095 0.7278
O 2.8054 -0.9160 1.7142
O 2.8536 0.7813 0.0719
H -2.3043 1.5078 0.0215
H -2.1480 0.0717 1.0453
H -3.4353 0.1669 -0.1537
H -1.5900 -1.3052 -0.9580
H -1.7410 0.1302 -2.0012
H 3.7080 -0.6282 1.8693
H 2.2721 1.1636 -0.6014

16
CCC(=O)C(=O)B(O)O conformer 3, 27.16 kJ/mol
C 1.8608 -1.9669 0.8074
C 0.7840 -1.5408 -0.1720
C 0.2244 -0.1832 0.1298
O 0.5741 0.5198 1.0557
C -0.8665 0.3752 -0.7879
O -1.2543 -0.2662 -1.7461
B -1.4377 1.8265 -0.4018
O -0.8276 2.8906 -0.9786
O -2.5106 1.8511 0.4264
H 2.2299 -2.9596 0.5590
H 2.6979 -1.2724 0.7899
H 1.4742 -1.9860 1.8241
H -0.0560 -2.2393 -0.1902
H 1.1481 -1.5186 -1.2018
H -1.1895 3.7494 -0.7555
H -2.8512 2.7207 0.6417

16
CCC(=O)C(=O)B(O)O conformer 4, 30.64 kJ/mol
C -0.4124 -2.3669 0.7158
C -0.8166 -1.6169 -0.5566
C -0.6946 -0.1392 -0.3405
O -1.6211 0.6009 -0.0783
C 0.6946 0.5038 -0.4207
O 1.6657 -0.1586 -0.7351
B 0.7629 2.0727 -0.0797
O 0.6833 2.9264 -1.1290
O 0.9455 2.3973 1.2239
H 0.6141 -2.1345 0.9926
H -0.4851 -3.4403 0.5572
H -1.0657 -2.0984 1.5443
H -0.1578 -1.9067 -1.3746
H -1.8490 -1.8326 -0.8236
H 0.7411 3.8582 -0.9121
H 0.9949 3.3348 1.4165